Deprotonation enthalpies, calculated (gas phase, 298.15 K, ±1.9 kJ/mol)

OCC1CCCC1Br

{"ion_formed": "[O-]CC1CCCC1Br", "atom": "O", "deprotonation_enthalpy_kj_per_mol": 1534}

N#CCCCCCC=O

{"ion_formed": "N#CCCCC[CH-]C=O", "atom": "C", "deprotonation_enthalpy_kj_per_mol": 1468}
{"ion_formed": "N#C[CH-]CCCCC=O", "atom": "C", "deprotonation_enthalpy_kj_per_mol": 1548}

C=CC1CCN(O)C1

{"ion_formed": "C=CC1CCN([O-])C1", "atom": "O", "deprotonation_enthalpy_kj_per_mol": 1563}